# Deprotonation enthalpies, computed (isolated molecules, 298.15 K, ±0.5 kcal/mol)

## CC#CCC(N)C#N

| ion formed | atom | deprotonation enthalpy (kcal/mol) |
| --- | --- | --- |
| CC#CC[C-](N)C#N | C | 374.2 |
| CC#CCC([NH-])C#N | N | 375.9 |

## CC(=O)C(C)(N)C#N

| ion formed | atom | deprotonation enthalpy (kcal/mol) |
| --- | --- | --- |
| [CH2-]C(=O)C(C)(N)C#N | C | 349.7 |
| CC(=O)C(C)([NH-])C#N | N | 366.1 |

## CC(=O)CC(C)(N)C#N

| ion formed | atom | deprotonation enthalpy (kcal/mol) |
| --- | --- | --- |
| CC(=O)[CH-]C(C)(N)C#N | C | 350.4 |
| [CH2-]C(=O)CC(C)(N)C#N | C | 352.8 |
| CC(=O)CC(C)([NH-])C#N | N | 369.9 |

## CC(=O)NC(C)(N)C#N

| ion formed | atom | deprotonation enthalpy (kcal/mol) |
| --- | --- | --- |
| CC(=O)[N-]C(C)(N)C#N | N | 341.9 |
| CC(=O)NC(C)([NH-])C#N | N | 364.4 |
| [CH2-]C(=O)NC(C)(N)C#N | C | 365.6 |

## CC(=O)OCC(N)C#N

| ion formed | atom | deprotonation enthalpy (kcal/mol) |
| --- | --- | --- |
| [CH2-]C(=O)OCC(N)C#N | C | 358.4 |
| CC(=O)OCC([NH-])C#N | N | 372.4 |

## CC(C)(C)C(C)(N)C#N

| ion formed | atom | deprotonation enthalpy (kcal/mol) |
| --- | --- | --- |
| CC(C)(C)C(C)([NH-])C#N | N | 376.2 |

## CC(C)(C)CC(N)C#N

| ion formed | atom | deprotonation enthalpy (kcal/mol) |
| --- | --- | --- |
| CC(C)(C)C[C-](N)C#N | C | 372.1 |
| CC(C)(C)CC([NH-])C#N | N | 375.1 |

## CC(C)C(C)(N)C#N

| ion formed | atom | deprotonation enthalpy (kcal/mol) |
| --- | --- | --- |
| CC(C)C(C)([NH-])C#N | N | 377.0 |